## Isomers of C6H12N2, computed (isolated molecules, 298.15 K, ±0.4 kcal/mol)

isomer: enthalpy above the lowest of these (kcal/mol)
- N[C@@H]1C=CCC[C@H]1N: 0.0
- CN(C)C1=C[C@@H]1CN: 58.4
- CN(C)[C@@H]1C=C1CN: 61.0